Computed geometry (gas phase, Å, at the energy minimum)

COC(=O)CC(O)(O)c1ccc(C#N)cc1, C11H11NO4:

Rotational constants (GHz): 1.656, 0.218, 0.210

27
COC(=O)CC(O)(O)c1ccc(C#N)cc1 C11H11NO4
H -1.13 1.30 0.39
C 0.47 2.64 0.03
H -0.66 -1.24 2.31
H -1.86 -3.40 2.03
C -0.18 1.29 -0.14
H -0.37 1.11 -1.20
C 0.88 4.74 -0.90
C -0.68 -1.74 1.35
H 2.52 -0.36 0.09
O 0.97 0.37 1.78
C 0.70 0.18 0.43
H 0.53 -1.36 -1.78
C -0.00 -1.16 0.28
H 0.46 5.25 -0.03
O 0.30 3.43 -1.02
C -1.34 -3.58 -0.05
H 1.95 4.66 -0.78
C -0.00 -1.80 -0.96
H 1.21 1.30 1.88
C -1.34 -2.94 1.19
H -0.67 -3.50 -2.09
H 0.62 5.25 -1.81
C -0.67 -3.00 -1.13
O 1.88 0.22 -0.34
C -2.04 -4.82 -0.22
O 1.06 2.99 1.03
N -2.60 -5.82 -0.36

CC(=O)O[C@@H](Cc1ccc(F)cc1)[C@@H]1CO1, C12H13FO3:

Rotational constants (GHz): 1.013, 0.275, 0.241

29
CC(=O)O[C@@H](Cc1ccc(F)cc1)[C@@H]1CO1 C12H13FO3
C 1.87 -2.79 -0.46
H 0.79 1.31 1.23
C -0.69 2.53 -1.80
O -1.07 2.14 -0.57
C 1.28 -1.23 1.77
C 1.95 -3.31 0.82
H 1.42 -1.03 -1.61
C -1.14 3.93 -2.08
H -0.71 4.60 -1.34
O -2.98 -0.05 0.38
C 1.19 -0.67 0.50
C -2.11 -1.02 0.96
F 2.33 -4.59 0.97
C 0.72 0.75 0.30
H 1.05 -0.63 2.64
H -2.22 3.99 -2.00
C -0.72 0.79 -0.21
C 1.49 -1.46 -0.61
H -1.70 -1.74 0.27
H 2.11 -3.41 -1.31
O -0.08 1.82 -2.56
H -1.74 1.01 1.73
C 1.67 -2.55 1.94
C -1.70 0.38 0.84
H -0.84 0.16 -1.08
H -2.42 -1.40 1.92
H 1.34 1.25 -0.44
H 1.75 -3.00 2.92
H -0.82 4.22 -3.08

C/C(Cl)=C\c1cccs1, C7H7ClS:

Rotational constants (GHz): 3.149, 0.577, 0.507

16
C/C(Cl)=C\c1cccs1 C7H7ClS
Cl -0.81 -3.07 -2.00
H 0.56 3.99 0.24
C 0.24 0.58 -0.58
S -0.06 2.15 -1.23
H 1.12 -0.19 1.23
H -0.28 -2.73 0.98
C -0.98 -2.05 0.50
H -1.04 -1.14 1.09
H 0.11 -0.54 -2.45
H -1.96 -2.53 0.50
C 0.80 0.67 0.67
C 0.55 2.92 0.17
C -0.57 -1.75 -0.89
H 1.41 2.29 2.05
C -0.07 -0.60 -1.38
C 0.98 2.01 1.10

O=C(O)[C@@H]1CC[C@H]1CCl, C6H9ClO2:

Rotational constants (GHz): 2.142, 0.839, 0.750

18
O=C(O)[C@@H]1CC[C@H]1CCl C6H9ClO2
H -0.19 0.72 -1.30
H -2.63 -1.65 -2.05
C -0.25 -0.12 -0.61
H 0.84 -2.01 -0.38
H 1.57 -0.99 -1.63
H -0.28 -0.42 1.52
H 2.18 0.71 0.09
C -1.56 -0.81 -0.77
H -1.21 1.83 1.39
C 1.04 -0.99 -0.69
C -0.14 1.67 1.32
C 1.61 -0.14 0.47
H 2.18 -0.65 1.24
O -2.36 -1.02 0.11
O -1.77 -1.20 -2.04
C 0.17 0.28 0.81
Cl 0.49 2.95 0.23
H 0.31 1.85 2.29

C=C(/C=C/CCO)C(C)=O, C8H12O2:

Rotational constants (GHz): 2.598, 0.619, 0.567

22
C=C(/C=C/CCO)C(C)=O C8H12O2
C 1.84 -0.80 -2.71
C -0.95 -0.61 1.77
H 2.22 -0.68 -3.72
H -1.06 1.86 2.80
H -1.96 -1.59 3.35
O -0.62 -1.68 1.29
C -0.70 1.83 1.79
H -1.09 -0.13 3.86
C -1.71 -0.57 3.07
C -0.59 0.68 1.10
C -0.05 -0.27 -1.18
H 2.47 -0.27 -0.96
H 0.63 0.97 -2.78
C 0.50 -0.09 -2.56
H 1.71 -1.87 -2.51
H -0.20 -0.50 -3.30
H -0.42 2.77 1.34
O 2.83 -0.25 -1.85
H -0.37 -1.27 -0.90
H -2.61 0.03 2.98
H 0.23 1.71 -0.60
C -0.10 0.72 -0.28